Acidities (computed, isolated molecules, 298.15 K, ±1.9 kJ/mol):

**C=CN(C)CB(O)O**

| ion formed | atom | deprotonation enthalpy (kJ/mol) |
| --- | --- | --- |
| C=CN(C)CB([O-])O | O | 1489.1 |

**C=CN(C)CC(C)=O**

| ion formed | atom | deprotonation enthalpy (kJ/mol) |
| --- | --- | --- |
| C=CN(C)[CH-]C(C)=O | C | 1508.5 |
| C=CN(C)CC([CH2-])=O | C | 1514.9 |